# Bonds broken and formed, computed (isolated molecules, 298.15 K, bond dissociation enthalpies in kcal/mol, ±0.5 kcal/mol)

C#Cc1ccn[nH]1 + ClCl → C#CCl + Clc1ccn[nH]1: ΔH -5.9 kcal/mol
  broken: C-C in C#Cc1ccn[nH]1 146.4, Cl-Cl in ClCl 57.8
  formed: C-Cl in C#CCl 109.6, C-Cl in Clc1ccn[nH]1 100.5